## Vibrations, computed (isolated molecules, harmonic)

### CC(=O)C[C@H](C#N)CS(C)(=O)=O, C7H11NO3S

Vibrational wavenumbers, cm⁻¹: 72, 88, 98, 120, 124, 140, 152, 178, 215, 261, 284, 302, 342, 368, 384, 455, 462, 517, 535, 557, 597, 719, 799, 820, 846, 880, 947, 983, 984, 998, 1024, 1086, 1119, 1160, 1188, 1209, 1273, 1281, 1304, 1360, 1372, 1380, 1385, 1406, 1448, 1462, 1466, 1473, 1475, 1487, 1773, 2292, 3047, 3051, 3058, 3060, 3068, 3114, 3123, 3128, 3164, 3169, 3176
Zero-point energy: 471 kJ/mol
Entropy at 298.15 K (vibrations below 60 cm^-1 counted as 60): 475.8 J/(mol K)
Rotational constants (GHz): 0.913, 0.751, 0.499

### CC(=O)C[C@H](C#N)Cc1ccc([N+](=O)[O-])cc1, C12H12N2O3

Vibrational wavenumbers, cm⁻¹: 19, 37, 48, 58, 69, 94, 118, 131, 148, 160, 239, 268, 296, 332, 365, 371, 405, 421, 468, 496, 529, 549, 592, 596, 641, 659, 716, 762, 794, 816, 839, 859, 870, 876, 910, 929, 975, 990, 1003, 1020, 1036, 1072, 1115, 1126, 1134, 1195, 1200, 1201, 1227, 1240, 1304, 1317, 1338, 1347, 1379, 1387, 1393, 1413, 1449, 1459, 1474, 1485, 1501, 1536, 1586, 1650, 1655, 1774, 2290, 3042, 3046, 3068, 3077, 3092, 3114, 3132, 3166, 3177, 3196, 3233, 3234
Zero-point energy: 588 kJ/mol
Entropy at 298.15 K (vibrations below 60 cm^-1 counted as 60): 542.5 J/(mol K)
Rotational constants (GHz): 0.732, 0.281, 0.229

### CC(=O)C[C@H](C#N)[N+](=O)[O-], C5H6N2O3

Vibrational wavenumbers, cm⁻¹: 23, 53, 85, 120, 138, 142, 263, 308, 340, 434, 448, 467, 563, 603, 628, 749, 835, 854, 916, 961, 1026, 1065, 1124, 1196, 1233, 1284, 1328, 1385, 1394, 1413, 1452, 1473, 1485, 1638, 1783, 2305, 3045, 3060, 3116, 3123, 3135, 3171
Zero-point energy: 300 kJ/mol
Entropy at 298.15 K (vibrations below 60 cm^-1 counted as 60): 423.2 J/(mol K)
Rotational constants (GHz): 2.096, 0.973, 0.791

### CC(=O)CC[C@H](C#N)CC(=O)O, C8H11NO3

Vibrational wavenumbers, cm⁻¹: 30, 43, 46, 57, 94, 116, 142, 156, 229, 269, 276, 306, 416, 457, 468, 523, 542, 583, 626, 647, 660, 753, 801, 840, 892, 927, 972, 996, 1032, 1080, 1112, 1127, 1165, 1194, 1219, 1230, 1253, 1304, 1335, 1380, 1387, 1399, 1415, 1431, 1461, 1465, 1475, 1483, 1487, 1773, 1826, 2289, 3035, 3045, 3053, 3060, 3076, 3094, 3108, 3115, 3116, 3166, 3770
Zero-point energy: 483 kJ/mol
Entropy at 298.15 K (vibrations below 60 cm^-1 counted as 60): 484.9 J/(mol K)
Rotational constants (GHz): 1.697, 0.457, 0.428